# Vibrations, computed (isolated molecules, harmonic)

## C[C@H]1Cc2cccnc2N[C@H]1O, C9H12N2O

Harmonic vibrations (cm^-1): 55, 111, 177, 221, 242, 254, 264, 282, 399, 407, 441, 454, 519, 548, 581, 603, 615, 722, 754, 779, 792, 846, 894, 946, 953, 966, 985, 1002, 1075, 1088, 1109, 1122, 1139, 1177, 1212, 1215, 1266, 1277, 1293, 1319, 1326, 1340, 1381, 1409, 1417, 1430, 1462, 1491, 1500, 1503, 1510, 1536, 1632, 1649, 3000, 3039, 3041, 3075, 3094, 3113, 3126, 3172, 3176, 3216, 3618, 3820
Zero-point energy: 127.5 kcal/mol
Entropy at 298.15 K (vibrations below 60 cm^-1 counted as 60): 413.5 J/(mol K)
Rotational constants (GHz): 2.052, 0.700, 0.576

## C[C@H]1Cc2ccnc([C@@H](O)c3ncn[nH]3)c2[C@H]1/C=N\O, C13H15N5O2

Harmonic vibrations (cm^-1): 27, 35, 56, 65, 69, 102, 140, 156, 198, 204, 221, 230, 242, 276, 290, 323, 366, 400, 435, 454, 482, 492, 540, 565, 589, 602, 604, 619, 662, 683, 709, 724, 767, 811, 834, 847, 868, 889, 897, 903, 918, 932, 953, 975, 980, 986, 1024, 1054, 1088, 1097, 1102, 1130, 1137, 1165, 1181, 1202, 1206, 1244, 1253, 1275, 1278, 1288, 1290, 1298, 1305, 1330, 1337, 1344, 1352, 1377, 1398, 1422, 1427, 1437, 1480, 1484, 1496, 1503, 1507, 1514, 1578, 1624, 1651, 1700, 3023, 3037, 3040, 3063, 3091, 3098, 3112, 3132, 3179, 3194, 3202, 3274, 3675, 3681, 3845
Zero-point energy: 176.3 kcal/mol
Entropy at 298.15 K (vibrations below 60 cm^-1 counted as 60): 559.1 J/(mol K)
Rotational constants (GHz): 0.474, 0.296, 0.215

## C[C@H]1Cc2ccsc2C[C@H]1[Si](C)(C)CN, C12H21NSSi

Harmonic vibrations (cm^-1): 25, 62, 69, 97, 104, 122, 143, 157, 160, 183, 192, 200, 228, 231, 253, 268, 282, 323, 325, 360, 387, 475, 493, 527, 583, 606, 631, 657, 686, 690, 708, 715, 715, 753, 784, 805, 835, 851, 856, 865, 891, 903, 911, 930, 960, 984, 1039, 1063, 1074, 1094, 1101, 1113, 1135, 1168, 1195, 1222, 1246, 1260, 1262, 1287, 1294, 1303, 1328, 1344, 1356, 1383, 1385, 1415, 1429, 1460, 1463, 1470, 1473, 1480, 1485, 1488, 1489, 1503, 1514, 1604, 1665, 2966, 2988, 3015, 3017, 3023, 3028, 3033, 3048, 3052, 3054, 3056, 3103, 3104, 3105, 3107, 3108, 3119, 3204, 3252, 3499, 3581
Zero-point energy: 193.0 kcal/mol
Entropy at 298.15 K (vibrations below 60 cm^-1 counted as 60): 562.3 J/(mol K)
Rotational constants (GHz): 0.909, 0.280, 0.252

## C[C@H]1Cc2cnc(N)nc2C[C@@H]1C(N)=O, C10H14N4O

Harmonic vibrations (cm^-1): 40, 59, 74, 133, 148, 176, 202, 224, 239, 270, 277, 322, 336, 413, 425, 430, 450, 460, 495, 511, 579, 596, 611, 649, 667, 754, 774, 804, 819, 827, 898, 945, 964, 971, 978, 987, 1067, 1084, 1109, 1122, 1123, 1160, 1199, 1206, 1226, 1238, 1282, 1285, 1315, 1330, 1348, 1364, 1377, 1395, 1416, 1431, 1471, 1476, 1489, 1495, 1502, 1512, 1609, 1627, 1632, 1654, 1763, 3001, 3008, 3026, 3041, 3045, 3063, 3097, 3101, 3120, 3149, 3607, 3607, 3736, 3752
Zero-point energy: 151.8 kcal/mol
Entropy at 298.15 K (vibrations below 60 cm^-1 counted as 60): 488.1 J/(mol K)
Rotational constants (GHz): 1.339, 0.349, 0.294

## C[C@H]1Cc2cnnnc2S[C@H]1[C@H](Cl)CCl, C9H11Cl2N3S

Harmonic vibrations (cm^-1): 28, 40, 92, 100, 134, 167, 182, 203, 247, 258, 269, 293, 328, 352, 384, 408, 413, 490, 501, 533, 606, 649, 674, 724, 760, 788, 824, 854, 878, 914, 919, 964, 980, 992, 1012, 1077, 1104, 1106, 1120, 1171, 1177, 1196, 1216, 1228, 1234, 1276, 1286, 1312, 1336, 1342, 1371, 1376, 1390, 1413, 1420, 1479, 1490, 1503, 1515, 1554, 1595, 3033, 3036, 3042, 3054, 3082, 3100, 3106, 3114, 3119, 3172, 3173
Zero-point energy: 123.3 kcal/mol
Entropy at 298.15 K (vibrations below 60 cm^-1 counted as 60): 497.3 J/(mol K)
Rotational constants (GHz): 0.805, 0.286, 0.267